Conformers, computed (isolated molecules, atoms numbered as in the SMILES, hydrogens last, ±0.004 eV):

**CC(C)CNC(=O)[C@@H](N)C=O**

conformer: shape | energy above the lowest (eV)
- 1: C1-C2-C4-N5 -175°; C2-C4-N5-C6 83°; C4-N5-C6-O7 3°; N5-C6-C8-N9 -6°; C6-C8-N9-H23 132°; hydrogen bond N5-H···N9 2.16 Å; hydrogen bond N9-H···O11 2.15 Å | 0.000
- 2: C1-C2-C4-N5 177°; C2-C4-N5-C6 104°; C4-N5-C6-O7 2°; N5-C6-C8-N9 -6°; C6-C8-N9-H23 -109°; hydrogen bond N5-H···N9 2.15 Å; hydrogen bond N9-H···O11 2.15 Å | 0.002
- 3: C1-C2-C4-N5 175°; C2-C4-N5-C6 -82°; C4-N5-C6-O7 -3°; N5-C6-C8-N9 -8°; C6-C8-N9-H23 131°; hydrogen bond N5-H···N9 2.16 Å; hydrogen bond N9-H···O11 2.15 Å | 0.005
- 4: C1-C2-C4-N5 62°; C2-C4-N5-C6 101°; C4-N5-C6-O7 0°; N5-C6-C8-N9 -7°; C6-C8-N9-H23 132°; hydrogen bond N5-H···N9 2.14 Å; hydrogen bond N9-H···O11 2.15 Å | 0.007

**CC(C)CNC(=O)[C@@H](N)CN**

- 1: C1-C2-C4-N5 176°; C2-C4-N5-C6 103°; C4-N5-C6-O7 3°; N5-C6-C8-N9 21°; C6-C8-N9-H23 -159°; hydrogen bond N5-H···N9 2.13 Å | 0.000
- 2: C1-C2-C4-N5 -175°; C2-C4-N5-C6 83°; C4-N5-C6-O7 2°; N5-C6-C8-N9 -162°; C6-C8-N9-H23 75°; hydrogen bond N5-H···N11 2.02 Å | 0.117
- 3: C1-C2-C4-N5 -175°; C2-C4-N5-C6 88°; C4-N5-C6-O7 2°; N5-C6-C8-N9 25°; C6-C8-N9-H23 -164°; hydrogen bond N11-H···O7 2.19 Å | 0.134
- 4: C1-C2-C4-N5 62°; C2-C4-N5-C6 81°; C4-N5-C6-O7 5°; N5-C6-C8-N9 -13°; C6-C8-N9-H23 -79°; hydrogen bond N11-H···O7 2.20 Å | 0.134
- 5: C1-C2-C4-N5 -174°; C2-C4-N5-C6 -150°; C4-N5-C6-O7 -1°; N5-C6-C8-N9 -161°; C6-C8-N9-H23 -24°; hydrogen bond N5-H···N11 2.01 Å; hydrogen bond N9-H···O7 2.10 Å | 0.144

**CC(C)CNC(=O)[C@@H](N)O**

- 1: C1-C2-C4-N5 62°; C2-C4-N5-C6 81°; C4-N5-C6-O7 3°; N5-C6-C8-N9 37°; C6-C8-N9-H22 -170°; hydrogen bond O10-H···O7 2.00 Å | 0.000
- 2: C1-C2-C4-N5 175°; C2-C4-N5-C6 -84°; C4-N5-C6-O7 -2°; N5-C6-C8-N9 34°; C6-C8-N9-H22 -170°; hydrogen bond O10-H···O7 2.01 Å | 0.007
- 3: C1-C2-C4-N5 -62°; C2-C4-N5-C6 100°; C4-N5-C6-O7 1°; N5-C6-C8-N9 35°; C6-C8-N9-H22 74°; hydrogen bond O10-H···O7 2.01 Å | 0.012
- 4: C1-C2-C4-N5 175°; C2-C4-N5-C6 -82°; C4-N5-C6-O7 -3°; N5-C6-C8-N9 -143°; C6-C8-N9-H22 -148°; hydrogen bond N9-H···O7 2.22 Å | 0.088

**CC(C)CNC(=O)[C@@H](N)S(C)(=O)=O**

- 1: C1-C2-C4-N5 176°; C2-C4-N5-C6 102°; C4-N5-C6-O7 4°; N5-C6-C8-N9 7°; C6-C8-N9-H25 -167° | 0.000
- 2: C1-C2-C4-N5 63°; C2-C4-N5-C6 101°; C4-N5-C6-O7 3°; N5-C6-C8-N9 7°; C6-C8-N9-H25 -166°; hydrogen bond N5-H···N9 2.15 Å | 0.005
- 3: C1-C2-C4-N5 61°; C2-C4-N5-C6 82°; C4-N5-C6-O7 2°; N5-C6-C8-N9 8°; C6-C8-N9-H25 -167° | 0.011
- 4: C1-C2-C4-N5 176°; C2-C4-N5-C6 -78°; C4-N5-C6-O7 -8°; N5-C6-C8-N9 -178°; C6-C8-N9-H25 16°; hydrogen bond N5-H···O13 2.10 Å; hydrogen bond N9-H···O7 2.19 Å | 0.034
- 5: C1-C2-C4-N5 62°; C2-C4-N5-C6 103°; C4-N5-C6-O7 -4°; N5-C6-C8-N9 -172°; C6-C8-N9-H25 48°; hydrogen bond N5-H···O13 2.02 Å | 0.089